# Effects of one substituent (calculated, isolated molecules, 298.15 K, from a machine-learned potential, ±0.6 kcal/mol)

## Bond dissociation enthalpy

substituent	molecule	product	bond dissociation enthalpy (kcal/mol)
methylsulfonyl	CCCC(C)CS(C)(=O)=O	CCC[CH]CS(C)(=O)=O + [CH3]	86.1
mercapto	CCCC(C)CS	CCC[CH]CS + [CH3]	87.1
ethyl	CCCC(C)CCC	CCC[CH]CCC + [CH3]	87.3
cyclopropyl	CCCC(C)CC1CC1	CCC[CH]CC1CC1 + [CH3]	87.9
acetamido	CCCC(C)CNC(C)=O	CCC[CH]CNC(C)=O + [CH3]	88.2
carbamoyl	CCCC(C)CC(N)=O	CCC[CH]CC(N)=O + [CH3]	88.6
hydroxy	CCCC(C)CO	CCC[CH]CO + [CH3]	88.6
acetoxy	CCCC(C)COC(C)=O	CCC[CH]COC(C)=O + [CH3]	88.6
phenyl	CCCC(C)Cc1ccccc1	CCC[CH]Cc1ccccc1 + [CH3]	88.6
nitro	CCCC(C)C[N+](=O)[O-]	CCC[CH]C[N+](=O)[O-] + [CH3]	88.7
ethynyl	C#CCC(C)CCC	C#CC[CH]CCC + [CH3]	89.8
cyano	CCCC(C)CC#N	CCC[CH]CC#N + [CH3]	90.0

## Hydrogenation of the C=C bond with [H][H]

substituent	molecule	product	reaction enthalpy (kcal/mol)
2-oxopropyl	CC(=O)CC1C=C1C(C)=O	CC(=O)CC1CC1C(C)=O	-57.5
dimethylphosphino	CC(=O)C1=CC1P(C)C	CC(=O)C1CC1P(C)C	-57.5
H	CC(=O)C1=CC1	CC(=O)C1CC1	-57.0
methyl	CC(=O)C1=CC1C	CC(=O)C1CC1C	-56.8
methoxycarbonyl	COC(=O)C1C=C1C(C)=O	COC(=O)C1CC1C(C)=O	-56.6
difluoromethyl	CC(=O)C1=CC1C(F)F	CC(=O)C1CC1C(F)F	-56.4

## Hydrolysis of the C(=O)-N bond with O

substituent	molecule	product	reaction enthalpy (kcal/mol)
chloro	CN(CCl)C(=O)CC(=O)O	CNCCl + O=C(O)CC(=O)O	3.8
fluoro	CN(CF)C(=O)CC(=O)O	CNCF + O=C(O)CC(=O)O	3.9
acetoxy	CC(=O)OCN(C)C(=O)CC(=O)O	CNCOC(C)=O + O=C(O)CC(=O)O	5.2
trifluoromethyl	CN(CC(F)(F)F)C(=O)CC(=O)O	CNCC(F)(F)F + O=C(O)CC(=O)O	6.7
mercapto	CN(CS)C(=O)CC(=O)O	CNCS + O=C(O)CC(=O)O	8.0
carboxy	CN(CC(=O)O)C(=O)CC(=O)O	CNCC(=O)O + O=C(O)CC(=O)O	8.4
formyl	CN(CC=O)C(=O)CC(=O)O	CNCC=O + O=C(O)CC(=O)O	8.6
hydroxy	CN(CO)C(=O)CC(=O)O	CNCO + O=C(O)CC(=O)O	8.8
amino	CN(CN)C(=O)CC(=O)O	CNCN + O=C(O)CC(=O)O	9.3
dimethylamino	CN(C)CN(C)C(=O)CC(=O)O	CNCN(C)C + O=C(O)CC(=O)O	9.5
H	CN(C)C(=O)CC(=O)O	CNC + O=C(O)CC(=O)O	9.5
vinyl	C=CCN(C)C(=O)CC(=O)O	C=CCNC + O=C(O)CC(=O)O	10.1